**Computed conformers (gas phase, atoms numbered as in the SMILES, hydrogens last, machine-learned potential, ±0.4 kJ/mol)**

**CC(=O)CNC(=O)Cc1ccc(C)cc1**

| conformer | shape | relative energy (kJ/mol) |
| --- | --- | --- |
| 1 | C1-C2-C4-N5 167°; C2-C4-N5-C6 -75°; C4-N5-C6-O7 -14°; N5-C6-C8-C9 -13°; C6-C8-C9-C10 -73° | 0.0 |
| 2 | C1-C2-C4-N5 -178°; C2-C4-N5-C6 168°; C4-N5-C6-O7 6°; N5-C6-C8-C9 93°; C6-C8-C9-C10 -115° | 0.6 |
| 3 | C1-C2-C4-N5 -178°; C2-C4-N5-C6 168°; C4-N5-C6-O7 6°; N5-C6-C8-C9 89°; C6-C8-C9-C10 -115° | 0.7 |
| 4 | C1-C2-C4-N5 -178°; C2-C4-N5-C6 -171°; C4-N5-C6-O7 -7°; N5-C6-C8-C9 -67°; C6-C8-C9-C10 -69° | 0.8 |
| 5 | C1-C2-C4-N5 26°; C2-C4-N5-C6 -92°; C4-N5-C6-O7 -1°; N5-C6-C8-C9 -20°; C6-C8-C9-C10 -82° | 3.0 |

**CC(=O)NCC(=O)NCC(=O)O**

| conformer | shape | relative energy (kJ/mol) |
| --- | --- | --- |
| 1 | C1-C2-N4-C5 -170°; C2-N4-C5-C6 79°; N4-C5-C6-O7 100°; C5-C6-N8-C9 160°; C6-N8-C9-C10 -75°; hydrogen bond N8-H···O3 1.99 Å | 0.0 |
| 2 | C1-C2-N4-C5 -174°; C2-N4-C5-C6 80°; N4-C5-C6-O7 100°; C5-C6-N8-C9 160°; C6-N8-C9-C10 -74°; hydrogen bond N8-H···O3 1.99 Å | 1.1 |
| 3 | C1-C2-N4-C5 -177°; C2-N4-C5-C6 -81°; N4-C5-C6-O7 -117°; C5-C6-N8-C9 -173°; C6-N8-C9-C10 -77°; hydrogen bond N8-H···O3 1.95 Å; hydrogen bond O12-H···O7 1.76 Å | 5.3 |
| 4 | C1-C2-N4-C5 -179°; C2-N4-C5-C6 -82°; N4-C5-C6-O7 -121°; C5-C6-N8-C9 172°; C6-N8-C9-C10 -75°; hydrogen bond N8-H···O3 2.00 Å | 8.1 |

**CC(=O)NCC(=O)NCC(F)(F)F**

| conformer | shape | relative energy (kJ/mol) |
| --- | --- | --- |
| 1 | C1-C2-N4-C5 -178°; C2-N4-C5-C6 82°; N4-C5-C6-O7 112°; C5-C6-N8-C9 172°; C6-N8-C9-C10 -100°; hydrogen bond N8-H···O3 1.97 Å | 0.0 |
| 2 | C1-C2-N4-C5 178°; C2-N4-C5-C6 83°; N4-C5-C6-O7 116°; C5-C6-N8-C9 174°; C6-N8-C9-C10 -100°; hydrogen bond N8-H···O3 1.96 Å | 0.0 |
| 3 | C1-C2-N4-C5 -179°; C2-N4-C5-C6 -82°; N4-C5-C6-O7 -111°; C5-C6-N8-C9 -178°; C6-N8-C9-C10 -109°; hydrogen bond N8-H···O3 1.99 Å | 2.8 |

**CC(=O)NCC(=O)NCC(F)F**

| conformer | shape | relative energy (kJ/mol) |
| --- | --- | --- |
| 1 | C1-C2-N4-C5 -180°; C2-N4-C5-C6 -82°; N4-C5-C6-O7 -110°; C5-C6-N8-C9 -176°; C6-N8-C9-C10 76°; hydrogen bond N8-H···O3 1.97 Å | 0.0 |
| 2 | C1-C2-N4-C5 -179°; C2-N4-C5-C6 -83°; N4-C5-C6-O7 -108°; C5-C6-N8-C9 -173°; C6-N8-C9-C10 73°; hydrogen bond N8-H···O3 1.99 Å | 0.1 |
| 3 | C1-C2-N4-C5 177°; C2-N4-C5-C6 -81°; N4-C5-C6-O7 -108°; C5-C6-N8-C9 -172°; C6-N8-C9-C10 75°; hydrogen bond N8-H···O3 1.98 Å | 0.1 |
| 4 | C1-C2-N4-C5 -179°; C2-N4-C5-C6 -82°; N4-C5-C6-O7 -116°; C5-C6-N8-C9 -178°; C6-N8-C9-C10 -81°; hydrogen bond N8-H···O3 1.99 Å | 1.8 |

**CC(=O)NCC(=O)NCC(N)=O**

| conformer | shape | relative energy (kJ/mol) |
| --- | --- | --- |
| 1 | C1-C2-N4-C5 -178°; C2-N4-C5-C6 -82°; N4-C5-C6-O7 -115°; C5-C6-N8-C9 -175°; C6-N8-C9-C10 -84°; hydrogen bond N8-H···O3 1.99 Å; hydrogen bond N11-H···O7 2.02 Å | 0.0 |
| 2 | C1-C2-N4-C5 168°; C2-N4-C5-C6 -79°; N4-C5-C6-O7 -100°; C5-C6-N8-C9 -158°; C6-N8-C9-C10 65°; hydrogen bond N8-H···O3 1.99 Å | 1.5 |
| 3 | C1-C2-N4-C5 172°; C2-N4-C5-C6 72°; N4-C5-C6-O7 -167°; C5-C6-N8-C9 -172°; C6-N8-C9-C10 94°; hydrogen bond N11-H···O3 2.07 Å | 4.9 |
| 4 | C1-C2-N4-C5 -168°; C2-N4-C5-C6 -74°; N4-C5-C6-O7 167°; C5-C6-N8-C9 173°; C6-N8-C9-C10 -95°; hydrogen bond N11-H···O3 2.09 Å | 6.0 |
| 5 | C1-C2-N4-C5 179°; C2-N4-C5-C6 -179°; N4-C5-C6-O7 0°; C5-C6-N8-C9 179°; C6-N8-C9-C10 83°; hydrogen bond N11-H···O7 2.08 Å | 7.7 |

**CC(=O)NCC(=O)NCC1CC1**

| conformer | shape | relative energy (kJ/mol) |
| --- | --- | --- |
| 1 | C1-C2-N4-C5 176°; C2-N4-C5-C6 -82°; N4-C5-C6-O7 -105°; C5-C6-N8-C9 -172°; C6-N8-C9-C10 97°; hydrogen bond N8-H···O3 2.03 Å | 0.0 |
| 2 | C1-C2-N4-C5 -177°; C2-N4-C5-C6 81°; N4-C5-C6-O7 103°; C5-C6-N8-C9 170°; C6-N8-C9-C10 -81°; hydrogen bond N8-H···O3 2.03 Å | 1.2 |
| 3 | C1-C2-N4-C5 179°; C2-N4-C5-C6 83°; N4-C5-C6-O7 118°; C5-C6-N8-C9 -179°; C6-N8-C9-C10 87°; hydrogen bond N8-H···O3 2.02 Å | 2.9 |
| 4 | C1-C2-N4-C5 179°; C2-N4-C5-C6 83°; N4-C5-C6-O7 108°; C5-C6-N8-C9 177°; C6-N8-C9-C10 146°; hydrogen bond N8-H···O3 2.05 Å | 3.0 |
| 5 | C1-C2-N4-C5 -179°; C2-N4-C5-C6 175°; N4-C5-C6-O7 5°; C5-C6-N8-C9 178°; C6-N8-C9-C10 163° | 5.9 |